**Bond lengths and angles (computed, isolated molecules, atoms numbered as in the SMILES, hydrogens last)**

CS[C@H]1C=C(CC(C)=O)C1:

bond: length (Å)
C1-S2: 1.802
S2-C3: 1.801
C3-C4: 1.511
C4=C5: 1.341
C5-C6: 1.483
C6-C7: 1.522
C7-C8: 1.506
C7=O9: 1.210
C5-C10: 1.515
C10-C3: 1.564
C1-H11: 1.088
C1-H12: 1.087
C1-H13: 1.087
C3-H14: 1.090
C4-H15: 1.082
C6-H16: 1.095
C6-H17: 1.093
C8-H18: 1.090
C8-H19: 1.091
C8-H20: 1.085
C10-H21: 1.091
C10-H22: 1.088

angle: value (degrees)
C1-S2-C3: 100.6
S2-C3-C4: 118.2
S2-C3-C10: 118.1
C4-C3-C10: 86.1
C3-C4-C5: 94.0
C4-C5-C6: 134.3
C4-C5-C10: 94.5
C6-C5-C10: 131.2
C5-C6-C7: 113.0
C6-C7-C8: 115.8
C6-C7-O9: 122.0
C8-C7-O9: 122.2
C5-C10-C3: 85.4

CS[C@H]1C=C(c2cccs2)C1:

bond: length (Å)
C1-S2: 1.800
S2-C3: 1.803
C3-C4: 1.509
C4=C5: 1.348
C5-C6: 1.441
C6:C7: 1.373
C7:C8: 1.419
C8:C9: 1.366
C9:S10: 1.712
C5-C11: 1.516
C11-C3: 1.564
S10:C6: 1.724
C1-H12: 1.087
C1-H13: 1.088
C1-H14: 1.087
C3-H15: 1.090
C4-H16: 1.081
C7-H17: 1.080
C8-H18: 1.079
C9-H19: 1.077
C11-H20: 1.089
C11-H21: 1.090

angle: value (degrees)
C1-S2-C3: 100.6
S2-C3-C4: 118.5
S2-C3-C11: 118.7
C4-C3-C11: 86.3
C3-C4-C5: 93.9
C4-C5-C6: 135.8
C4-C5-C11: 94.3
C6-C5-C11: 129.9
C5-C6-C7: 127.0
C5-C6-S10: 122.2
C7-C6-S10: 110.8
C6-C7-C8: 113.0
C7-C8-C9: 112.3
C8-C9-S10: 111.9

C[Si](C)(C)C1=C[C@H](C(=O)O)C1:

bond: length (Å)
C1-Si2: 1.868
Si2-C3: 1.867
Si2-C4: 1.866
Si2-C5: 1.860
C5=C6: 1.348
C6-C7: 1.520
C7-C8: 1.500
C8=O9: 1.203
C8-O10: 1.352
C7-C11: 1.552
C11-C5: 1.533
C1-H12: 1.091
C1-H13: 1.091
C1-H14: 1.090
C3-H15: 1.090
C3-H16: 1.091
C3-H17: 1.091
C4-H18: 1.091
C4-H19: 1.091
C4-H20: 1.091
C6-H21: 1.082
C7-H22: 1.090
O10-H23: 0.965
C11-H24: 1.088
C11-H25: 1.090

angle: value (degrees)
C1-Si2-C3: 109.6
C1-Si2-C4: 110.6
C1-Si2-C5: 108.9
C3-Si2-C4: 110.7
C3-Si2-C5: 108.6
C4-Si2-C5: 108.4
Si2-C5-C6: 133.8
Si2-C5-C11: 133.8
C6-C5-C11: 92.4
C5-C6-C7: 95.2
C6-C7-C8: 114.0
C6-C7-C11: 85.4
C8-C7-C11: 116.1
C7-C8-O9: 126.5

C[Si](C)(C)C1=C[C@H](C(F)(F)F)C1:

bond: length (Å)
C1-Si2: 1.867
Si2-C3: 1.866
Si2-C4: 1.865
Si2-C5: 1.862
C5=C6: 1.348
C6-C7: 1.511
C7-C8: 1.501
C8-F9: 1.341
C8-F10: 1.338
C8-F11: 1.341
C7-C12: 1.558
C12-C5: 1.532
C1-H13: 1.090
C1-H14: 1.091
C1-H15: 1.091
C3-H16: 1.090
C3-H17: 1.091
C3-H18: 1.091
C4-H19: 1.091
C4-H20: 1.091
C4-H21: 1.091
C6-H22: 1.082
C7-H23: 1.090
C12-H24: 1.089
C12-H25: 1.089

angle: value (degrees)
C1-Si2-C3: 109.9
C1-Si2-C4: 110.8
C1-Si2-C5: 108.6
C3-Si2-C4: 110.9
C3-Si2-C5: 108.3
C4-Si2-C5: 108.3
Si2-C5-C6: 133.9
Si2-C5-C12: 133.6
C6-C5-C12: 92.6
C5-C6-C7: 95.3
C6-C7-C8: 116.5
C6-C7-C12: 85.6
C8-C7-C12: 115.6
C7-C8-F9: 111.4

C[Si](C)(C)C1=C[C@H](CCl)C1:

bond: length (Å)
C1-Si2: 1.869
Si2-C3: 1.866
Si2-C4: 1.867
Si2-C5: 1.858
C5=C6: 1.349
C6-C7: 1.511
C7-C8: 1.512
C8-Cl9: 1.790
C7-C10: 1.560
C10-C5: 1.531
C1-H11: 1.091
C1-H12: 1.091
C1-H13: 1.091
C3-H14: 1.091
C3-H15: 1.091
C3-H16: 1.091
C4-H17: 1.091
C4-H18: 1.091
C4-H19: 1.091
C6-H20: 1.083
C7-H21: 1.094
C8-H22: 1.087
C8-H23: 1.087
C10-H24: 1.090
C10-H25: 1.090

angle: value (degrees)
C1-Si2-C3: 110.5
C1-Si2-C4: 109.6
C1-Si2-C5: 109.2
C3-Si2-C4: 110.7
C3-Si2-C5: 108.1
C4-Si2-C5: 108.6
Si2-C5-C6: 133.6
Si2-C5-C10: 133.8
C6-C5-C10: 92.5
C5-C6-C7: 95.5
C6-C7-C8: 118.8
C6-C7-C10: 85.5
C8-C7-C10: 118.2
C7-C8-Cl9: 112.7

C[Si](C)(C)C1=C[C@H]([SiH3])C1:

bond: length (Å)
C1-Si2: 1.869
Si2-C3: 1.868
Si2-C4: 1.866
Si2-C5: 1.857
C5=C6: 1.351
C6-C7: 1.512
C7-Si8: 1.868
C7-C9: 1.570
C9-C5: 1.529
C1-H10: 1.091
C1-H11: 1.091
C1-H12: 1.091
C3-H13: 1.091
C3-H14: 1.091
C3-H15: 1.090
C4-H16: 1.091
C4-H17: 1.091
C4-H18: 1.091
C6-H19: 1.083
C7-H20: 1.093
Si8-H21: 1.479
Si8-H22: 1.478
Si8-H23: 1.478
C9-H24: 1.092
C9-H25: 1.090

angle: value (degrees)
C1-Si2-C3: 109.2
C1-Si2-C4: 110.6
C1-Si2-C5: 108.8
C3-Si2-C4: 110.6
C3-Si2-C5: 109.2
C4-Si2-C5: 108.4
Si2-C5-C6: 134.1
Si2-C5-C9: 133.7
C6-C5-C9: 92.1
C5-C6-C7: 96.1
C6-C7-Si8: 115.7
C6-C7-C9: 84.7
Si8-C7-C9: 114.5
C7-C9-C5: 87.0